## Proton affinities (computed, isolated molecules, 298.15 K, ±0.5 kcal/mol)

### CC(=O)Nc1nc(Br)c[nH]1

| ion formed | atom | proton affinity (kcal/mol) |
| --- | --- | --- |
| CC(=O)Nc1[nH]cc(Br)[nH+]1 | N | 221.7 |
| CC(=[OH+])Nc1nc(Br)c[nH]1 | O | 199.6 |

### C=CC(CF)N=C=O

| ion formed | atom | proton affinity (kcal/mol) |
| --- | --- | --- |
| C=CC(CF)[NH+]=C=O | N | 188.6 |
| C=CC(CF)N=C=[OH+] | O | 173.3 |

### CC(=O)CC(=N)C(=O)O

| ion formed | atom | proton affinity (kcal/mol) |
| --- | --- | --- |
| CC(=O)CC(=[NH2+])C(=O)O | N | 217.2 |
| CC(=O)CC(=N)C(O)=[OH+] | O | 203.8 |

### CC(=O)NN1CCC(C(N)=O)C1

| ion formed | atom | proton affinity (kcal/mol) |
| --- | --- | --- |
| CC(=[OH+])NN1CCC(C(N)=O)C1 | O | 234.2 |
| CC(=O)N[NH+]1CCC(C(N)=O)C1 | N | 231.9 |
| CC(=O)NN1CCC(C(N)=[OH+])C1 | O | 231.3 |

### CC(=O)CCC(C)C(=O)O

| ion formed | atom | proton affinity (kcal/mol) |
| --- | --- | --- |
| CC(=[OH+])CCC(C)C(=O)O | O | 214.1 |
| CC(=O)CCC(C)C(O)=[OH+] | O | 213.7 |

### CC(C)(C)C1CCC(Oc2ccccc2)C1=O

| ion formed | atom | proton affinity (kcal/mol) |
| --- | --- | --- |
| CC(C)(C)C1CCC(Oc2ccccc2)C1=[OH+] | O | 205.6 |
| CC(C)(C)C1CCC([OH+]c2ccccc2)C1=O | O | 200.6 |

### BrC1OC1C1CCC1

| ion formed | atom | proton affinity (kcal/mol) |
| --- | --- | --- |
| BrC1[OH+]C1C1CCC1 | O | 187.6 |

### O=Cc1ccc2c(Cl)c[nH]c2c1

| ion formed | atom | proton affinity (kcal/mol) |
| --- | --- | --- |
| [OH+]=Cc1ccc2c(Cl)c[nH]c2c1 | O | 209.3 |